**Reaction energies, computed (isolated molecules, 298.15 K, ±3 kJ/mol)**

| reaction | ΔH (kJ/mol) |
| --- | --- |
| COC1CCCCN1 + ClCl = COC1CC(Cl)CCN1 + Cl | -132.2 |
| CSC1CCCC(C)N1 + OO = CC1CCCC(S(C)=O)N1 + O | -220.1 |
| CSC1CCCC(F)N1 + ClCl = CSC1CCCC(F)(Cl)N1 + Cl | -139.7 |
| CSC1CCCC(N)N1 + ClCl = CSC1CC(Cl)CC(N)N1 + Cl | -129.0 |
| CSC1CCCC(S)N1 + ClCl = CSC1CC(Cl)CC(S)N1 + Cl | -131.2 |
| ClC1CCCCN1 + ClCl = ClC1CCC(Cl)NC1 + Cl | -130.4 |